Conformers, calculated (gas phase, atoms numbered as in the SMILES, hydrogens last, ±0.4 kJ/mol)

COc1ccc(/C=N\OC(=O)CCC(C)=O)cc1:

conformer,shape,ΔE (kJ/mol)
1,C1-O2-C3-C4 1°; C5-C6-C7-N8 -178°; C7-N8-O9-C10 177°; N8-O9-C10-O11 178°; O9-C10-C12-C13 -178°,0.00
2,C1-O2-C3-C4 0°; C5-C6-C7-N8 0°; C7-N8-O9-C10 -179°; N8-O9-C10-O11 -180°; O9-C10-C12-C13 -180°,3.57
3,C1-O2-C3-C4 -180°; C5-C6-C7-N8 -175°; C7-N8-O9-C10 -172°; N8-O9-C10-O11 7°; O9-C10-C12-C13 -169°,4.23
4,C1-O2-C3-C4 -180°; C5-C6-C7-N8 -175°; C7-N8-O9-C10 175°; N8-O9-C10-O11 -3°; O9-C10-C12-C13 175°,7.20

COC(=O)CC[C@H](C)C(C)C:

conformer,shape,ΔE (kJ/mol)
1,C1-O2-C3-O4 -1°; O2-C3-C5-C6 158°; C3-C5-C6-C7 -69°; C5-C6-C7-C8 -73°; C6-C7-C9-C10 -70°,0.00
2,C1-O2-C3-O4 0°; O2-C3-C5-C6 144°; C3-C5-C6-C7 -86°; C5-C6-C7-C8 -173°; C6-C7-C9-C10 69°,0.74
3,C1-O2-C3-O4 -1°; O2-C3-C5-C6 -64°; C3-C5-C6-C7 -55°; C5-C6-C7-C8 -61°; C6-C7-C9-C10 -167°,1.12
4,C1-O2-C3-O4 -1°; O2-C3-C5-C6 154°; C3-C5-C6-C7 -62°; C5-C6-C7-C8 -53°; C6-C7-C9-C10 -55°,2.18
5,C1-O2-C3-O4 1°; O2-C3-C5-C6 79°; C3-C5-C6-C7 171°; C5-C6-C7-C8 -179°; C6-C7-C9-C10 -175°,2.62

C[C@H]1NC(=O)[C@@H]1C(F)F:

conformer,shape,ΔE (kJ/mol)
1,C4-C6-C7-F8 -172°,0.00
2,C4-C6-C7-F8 -164°,5.54
3,C4-C6-C7-F8 -45°,9.75

O=C(CC(F)F)[C@H]1CC[C@H](Cl)CSC1:

conformer,shape,ΔE (kJ/mol)
1,O1-C2-C3-C4 -29°; C2-C3-C4-F5 -71°; O1-C2-C7-C8 -126°,0.00
2,O1-C2-C3-C4 -48°; C2-C3-C4-F5 174°; O1-C2-C7-C8 -18°,2.06
3,O1-C2-C3-C4 -24°; C2-C3-C4-F5 172°; O1-C2-C7-C8 -136°,2.38
4,O1-C2-C3-C4 -47°; C2-C3-C4-F5 174°; O1-C2-C7-C8 106°,3.40

Cc1ccc(CN)nn1:

conformer,shape,ΔE (kJ/mol)
1,C4-C5-C6-N7 -42°; C5-C6-N7-H17 -71°,0.00
2,C4-C5-C6-N7 -137°; C5-C6-N7-H17 -52°,1.42
3,C4-C5-C6-N7 180°; C5-C6-N7-H17 -57°,1.87

CC(=O)Nc1nnnn1C(C)(C)C:

conformer,shape,ΔE (kJ/mol)
1,C1-C2-N4-C5 167°; C2-N4-C5-N6 -110°; N8-N9-C10-C11 -42°,0.00
2,C1-C2-N4-C5 -2°; C2-N4-C5-N6 -2°; N8-N9-C10-C11 -119°,2.50
3,C1-C2-N4-C5 160°; C2-N4-C5-N6 -87°; N8-N9-C10-C11 -114°,6.67
4,C1-C2-N4-C5 -178°; C2-N4-C5-N6 -2°; N8-N9-C10-C11 177°,31.74